**Isomers (calculated, gas phase, 298.15 K)**

**C8H14OS (±0.5 kcal/mol)**

isomer: relative enthalpy (kcal/mol)
CS[C@H]1CC[C@H](C=O)CC1: 0.0
S[C@H]1CC[C@H]([C@@H]2CO2)CC1: 19.5
CC/C=C/[C@@H]1C[C@H]1[S@](C)=O: 46.0

**C10H10N4O2 (±0.7 kcal/mol)**

CC(=O)Nc1nc2ccc(C(N)=O)cc2[nH]1: 0.0
CC(=O)Nc1ccc2nc(C(N)=O)[nH]c2c1: 2.6
NC(=O)c1ccc(CCc2ncno2)cn1: 51.1
CNc1cn[nH]c1C(=O)Oc1ccccn1: 56.7
CC(=O)Nc1ccc(NO)c2ncncc12: 66.9
O/N=C/c1c[nH]cc1[C@@H](O)c1ccncn1: 87.2
O=[N+]([O-])c1ccccc1CNc1ncc[nH]1: 106.8
NCc1cc(-c2ccc([N+](=O)[O-])cc2)[nH]n1: 114.0

**C6H12ClNO (±0.19 kcal/mol)**

C/N=C(\CCCl)COC: 0.0
C/N=C(/CCCl)COC: 0.8

**C14H13N3O2S2 (±0.9 kcal/mol)**

C[C@@H]1CSc2cc3ncoc3cc2[C@H](Oc2ncns2)C1: 0.0
CNc1ccc(C#Cc2nc(S(N)(=O)=O)ccc2S)cc1: 37.4
C[C@@H]1S[C@@H](C#N)C[C@H]1Cc1ccc2scnc2c1[N+](=O)[O-]: 55.9

**C4H10O2Si (±0.3 kcal/mol)**

CO[SiH2]CC(C)=O: 0.0
CC(=O)CCO[SiH3]: 8.6
CC(=O)OCC[SiH3]: 18.1
COCC[SiH2]C=O: 49.2

**C9H12F2 (±0.2 kcal/mol)**

C#C[C@H]1CC[C@@H](C(F)F)CC1: 0.0
C#C[C@H]1CC[C@H](C(F)F)CC1: 0.1

**C5H12O2 (±0.3 kcal/mol)**

CC(C)C(C)(O)O: 0.0
CCCC(C)(O)O: 1.0
CC[C@@H](O)[C@@H](C)O: 9.4
CC[C@@](C)(O)OC: 12.3
CC[C@@H](O)CCO: 13.1
CCC[C@@H](O)CO: 13.3
OCCCCCO: 18.0
CC[C@@H](O)COC: 22.2
COC(C)(C)OC: 23.2
CCC(OC)OC: 27.4
COCCCOC: 36.3
CCCCOOC: 78.7

**C18H28N2O (±0.9 kcal/mol)**

CC(C)(C)[C@@H]1CCC[C@@H](C(N)=O)N1CCc1ccccc1: 0.0
COc1ccc(NC[C@@H]2CCC[C@@H]3[C@@H](CN)CC[C@H]23)cc1: 20.9
C[C@@](COC1CCCCC1)(c1ccccc1)[C@@H]1CNCN1: 23.9
CC(=O)[C@]12CCCC[C@@]1(/C=N/[C@@H]1CN[C@H]3C[C@H]31)CCCC2: 43.6
C=C[C@@H]1[C@@H](N)[C@H]2CCC[C@H]2CCN[C@@H]1CCc1ccco1: 48.8
C(#CN1CNC[C@@H]2CCCC[C@@H]21)[C@@H]1CC[C@H]2OCC[C@@H]2C1: 58.3